## Calculated torsional profiles (gas phase, the rest relaxed at each angle, atoms numbered as in the SMILES, hydrogens last, machine-learned potential, ±0.4 kJ/mol)

### C=C[C@@H]1CCOC1=O

| C1-C2-C3-C4 angle (degrees) | torsional energy (kJ/mol) |
| --- | --- |
| -150 | 5 |
| -120 | 2 |
| -90 | 4 |
| -60 | 6 |
| -30 | 1 |
| 0 | 2 |
| 30 | 9 |
| 60 | 11 |
| 90 | 7 |
| 120 | 5 |
| 150 | 8 |
| 180 | 9 |

### COc1ccc(CF)cc1

| C5-C6-C7-F8 angle (degrees) | torsional energy (kJ/mol) |
| --- | --- |
| -150 | 2 |
| -120 | 1 |
| -90 | 0 |
| -60 | 1 |
| -30 | 3 |
| 0 | 4 |
| 30 | 3 |
| 60 | 1 |
| 90 | 0 |
| 120 | 1 |
| 150 | 2 |
| 180 | 3 |

### COC(=N)CCl

| C1-O2-C3-N4 angle (degrees) | torsional energy (kJ/mol) |
| --- | --- |
| -150 | 42 |
| -120 | 46 |
| -90 | 42 |
| -60 | 30 |
| -30 | 10 |
| 0 | 0 |
| 30 | 10 |
| 60 | 30 |
| 90 | 42 |
| 120 | 46 |
| 150 | 42 |
| 180 | 42 |

### N=C/C=C/c1ccccc1

| N1-C2-C3-C4 angle (degrees) | torsional energy (kJ/mol) |
| --- | --- |
| -150 | 6 |
| -120 | 21 |
| -90 | 27 |
| -60 | 18 |
| -30 | 12 |
| 0 | 13 |
| 30 | 12 |
| 60 | 18 |
| 90 | 27 |
| 120 | 21 |
| 150 | 6 |
| 180 | 0 |

### C#CCCS(C)(=O)=O

| C3-C4-S5-C6 angle (degrees) | torsional energy (kJ/mol) |
| --- | --- |
| -150 | 13 |
| -120 | 13 |
| -90 | 2 |
| -60 | 1 |
| -30 | 12 |
| 0 | 19 |
| 30 | 12 |
| 60 | 1 |
| 90 | 2 |
| 120 | 13 |
| 150 | 13 |
| 180 | 11 |